Computed geometry and vibrations (isolated molecules, Å, at the energy minimum):

**CO[C@]1(C)C[C@H](P(C)C)OCN1, C8H18NO2P**

30
CO[C@]1(C)C[C@H](P(C)C)OCN1 C8H18NO2P
C -0.4037 -0.4345 -0.9279
C 1.3025 0.0904 0.8435
H -3.0996 -0.9840 -3.5170
H -1.1443 0.5590 1.6301
H 1.2964 0.8663 -1.1811
O 1.6111 1.2681 1.5728
N 0.4190 -0.7649 1.6304
H 2.9783 -1.1821 1.3567
C -2.2940 1.4393 -1.8590
H 2.2864 1.9998 3.3214
H 2.3158 -1.4586 -0.2579
H 0.0437 1.5168 -0.1327
H -2.8345 1.1023 -0.9749
H -1.5878 -1.1141 2.0300
C -0.9637 -0.4917 1.3946
P -1.1982 0.1187 -2.5101
C 0.5767 0.6053 -0.4055
C 2.3228 1.0602 2.7781
O -1.3866 -0.7665 0.0554
H -1.9241 -2.1588 -2.9317
H 0.6270 -1.7435 1.4907
C -2.4333 -1.2264 -2.6899
H 0.1507 -1.3480 -1.1866
H 3.2956 -0.0202 0.0563
H 3.3675 0.8031 2.5892
H -1.7123 2.3274 -1.6169
H -3.0137 -1.3591 -1.7783
C 2.5532 -0.6930 0.4808
H -3.0075 1.7116 -2.6363
H 1.8567 0.2770 3.3759

Vibrational wavenumbers, cm⁻¹: 50, 61, 101, 127, 147, 182, 192, 200, 204, 221, 260, 278, 284, 314, 355, 374, 379, 428, 501, 529, 589, 624, 686, 712, 730, 783, 789, 835, 856, 882, 904, 926, 954, 970, 976, 1019, 1083, 1085, 1112, 1152, 1181, 1184, 1195, 1214, 1247, 1274, 1288, 1309, 1322, 1330, 1349, 1373, 1407, 1410, 1463, 1464, 1472, 1476, 1482, 1486, 1494, 1499, 1508, 1515, 1524, 1530, 2962, 3020, 3033, 3036, 3042, 3046, 3061, 3092, 3111, 3118, 3124, 3125, 3127, 3128, 3132, 3135, 3141, 3555
Zero-point energy: 687 kJ/mol
Entropy at 298.15 K (vibrations below 60 cm^-1 counted as 60): 490.4 J/(mol K)
Rotational constants (GHz): 1.712, 0.449, 0.438

**CO[C@]1(C)C[C@@H](P(C)C)OCN1, C8H18NO2P**

30
CO[C@]1(C)C[C@@H](P(C)C)OCN1 C8H18NO2P
C -1.4793 -0.2469 -3.1659
C 0.3611 1.5893 -0.7532
H 0.8594 -1.5604 -3.2301
H -0.3017 2.2227 2.9032
H 1.4195 -0.2205 4.1868
C -0.9503 1.4552 3.3233
H -1.9836 1.6694 3.0523
H 1.7574 -2.0071 -1.7780
H -2.5089 0.0882 -3.2537
H -0.8066 0.5405 -3.5051
H 0.9886 -1.3765 0.4208
C 1.3027 -0.1885 3.1038
H -0.6695 1.8429 -1.0144
H -1.4645 0.4197 0.6161
N 0.7983 0.5341 -1.6271
C 0.7606 -1.8265 -2.1797
H -1.3436 -1.1327 -3.7894
H 1.0013 2.4570 -0.8866
H 1.7852 0.7051 2.7111
O -1.2737 -0.5420 -1.7956
C -0.4383 0.1541 0.9038
H -0.8781 1.4722 4.4102
H -0.7001 -1.8809 0.2373
H 1.7922 0.3790 -1.5196
H 1.7882 -1.0730 2.6933
C 0.0761 -0.7175 -1.4017
C -0.0019 -1.0567 0.0890
P -0.4922 -0.2145 2.7155
O 0.4191 1.2594 0.6272
H 0.1825 -2.7451 -2.0937

Vibrational wavenumbers, cm⁻¹: 52, 77, 100, 138, 143, 176, 181, 197, 200, 231, 251, 280, 290, 318, 337, 372, 394, 422, 502, 529, 588, 634, 688, 730, 738, 773, 813, 838, 860, 892, 904, 925, 938, 972, 1012, 1038, 1064, 1104, 1110, 1126, 1183, 1187, 1195, 1214, 1246, 1284, 1291, 1310, 1321, 1326, 1363, 1384, 1409, 1415, 1463, 1464, 1466, 1473, 1476, 1482, 1486, 1497, 1503, 1506, 1516, 1527, 2987, 3024, 3034, 3036, 3037, 3041, 3046, 3097, 3103, 3122, 3123, 3124, 3130, 3131, 3132, 3138, 3140, 3538
Zero-point energy: 687 kJ/mol
Entropy at 298.15 K (vibrations below 60 cm^-1 counted as 60): 488.7 J/(mol K)
Rotational constants (GHz): 1.601, 0.471, 0.455

**C1CC[C@H]2CCNCC[C@H](CNc3nnn[nH]3)[C@H]2SC1, C13H24N6S**

44
C1CC[C@H]2CCNCC[C@H](CNc3nnn[nH]3)[C@H]2SC1 C13H24N6S
H -1.2822 -1.4352 2.8519
C -0.0042 -0.3020 1.5927
C -0.5853 -2.8627 1.4531
H -1.1698 -4.2100 0.0457
H 0.7793 2.3782 -2.3845
N -1.1897 4.6667 0.9894
C 1.4826 1.5849 -2.6479
N -1.5437 1.4824 2.4171
C 0.3907 -3.2346 -0.7973
H 0.1319 3.0764 0.8069
H -2.2697 1.2586 3.0755
C -0.2580 0.8204 2.6086
C 0.0749 0.2990 0.1708
H 0.3140 0.6361 -4.1657
H 1.6668 -1.7934 -1.7301
N -0.7837 -3.2789 0.0665
C 0.9955 -1.8316 -0.8713
H 2.1280 1.9827 -3.4342
H 1.4784 -0.4148 -3.4047
C -1.0332 -1.4272 1.7862
C -0.0761 -0.7385 -0.9366
H 1.1757 -3.9312 -0.4728
H -0.7618 0.9942 0.0580
H 0.4572 -2.9996 1.7729
H -1.1373 0.6085 -2.2106
H -0.8665 -0.9727 -2.8950
C 0.7471 0.3723 -3.1987
H 0.0648 -3.5511 -1.7899
H 3.1632 1.9859 -1.3489
C -0.3796 -0.1725 -2.3308
H -1.0116 -1.2320 -0.6663
H 2.8383 0.2781 -1.5911
H -0.2275 0.4015 3.6149
N -0.7272 3.4118 1.2305
C 2.3645 1.2506 -1.4542
H 0.9808 -0.7098 1.8413
S 1.6133 1.3098 0.1866
H 1.6283 -1.6687 0.0035
H 0.5385 1.5650 2.5591
H -1.9639 -1.2107 1.2587
H -1.1871 -3.5286 2.0719
N -2.6208 3.6045 2.2588
C -1.6232 2.7808 2.0058
N -2.3117 4.7575 1.6044

Vibrational wavenumbers, cm⁻¹: 29, 36, 76, 84, 99, 112, 135, 151, 152, 199, 221, 223, 249, 282, 290, 322, 330, 340, 357, 378, 409, 424, 453, 463, 493, 531, 552, 609, 632, 646, 680, 710, 714, 730, 743, 768, 781, 793, 833, 853, 872, 887, 903, 930, 946, 978, 982, 996, 1007, 1025, 1038, 1053, 1066, 1072, 1082, 1089, 1114, 1116, 1132, 1142, 1162, 1167, 1187, 1196, 1208, 1227, 1237, 1251, 1269, 1281, 1283, 1296, 1304, 1311, 1328, 1334, 1338, 1360, 1370, 1375, 1380, 1381, 1387, 1398, 1404, 1410, 1419, 1427, 1439, 1441, 1472, 1481, 1483, 1486, 1491, 1497, 1504, 1505, 1506, 1516, 1541, 1660, 2963, 2965, 3010, 3016, 3020, 3021, 3028, 3037, 3044, 3045, 3046, 3052, 3054, 3059, 3067, 3074, 3077, 3080, 3089, 3091, 3097, 3462, 3570, 3632
Zero-point energy: 1015 kJ/mol
Entropy at 298.15 K (vibrations below 60 cm^-1 counted as 60): 573.2 J/(mol K)
Rotational constants (GHz): 0.434, 0.239, 0.181

**C1CC[C@H]2CCNCC[C@H](CNc3nnn[nH]3)[C@@H]2SC1, C13H24N6S**

44
C1CC[C@H]2CCNCC[C@H](CNc3nnn[nH]3)[C@@H]2SC1 C13H24N6S
H 0.4997 4.2566 0.3282
H -1.1427 -1.7643 -4.6012
H 0.9083 -3.0036 -1.8242
H 1.2791 -0.9363 3.3116
C -1.6539 -0.1626 -3.2927
C 0.3172 -2.1096 -2.0302
H -0.4856 2.6261 -0.9900
C 0.2432 -1.3197 -0.7128
H 0.8861 -1.5397 -2.7734
N 0.9921 -0.6904 2.3735
C -0.2919 0.1086 -0.8988
C -0.4796 -0.7226 2.3190
H 2.6864 -1.7163 1.7817
H -2.6924 -1.9704 -3.8110
H -2.4086 0.3708 -3.8688
N 1.2345 2.2389 2.7201
H -2.0697 0.2088 1.1904
C 0.8952 3.2996 1.9687
C -1.0657 0.4630 1.5383
H -0.8194 -1.6743 1.9041
H -0.9136 -3.5471 -3.0559
S -1.9893 0.2064 -1.5544
N 1.3818 3.9598 3.9396
H -0.6917 0.2931 -3.5295
H -0.8601 -0.6761 3.3390
C 1.6274 -1.3002 -0.0233
H 0.3402 0.5992 -1.6488
H -1.1885 1.2931 2.2351
H -1.7321 -2.6895 -1.7736
H -0.4582 -1.8644 -0.0759
C -1.6634 -1.6469 -3.6469
H 2.2575 -2.0549 -0.4989
N 0.9813 4.3851 2.7123
N 0.6113 3.2949 0.6166
H 1.1990 -2.6416 1.5842
H -1.4441 2.7468 0.4758
C -0.4671 2.4481 0.0836
H 0.8343 0.9034 0.6700
C -1.0327 -2.5621 -2.6016
H 1.2837 1.2358 2.5134
C 1.6453 -1.6445 1.4656
C -0.2092 0.9629 0.3698
H 2.1324 -0.3463 -0.1936
N 1.5233 2.6821 3.9648

Vibrational wavenumbers, cm⁻¹: 22, 61, 73, 77, 107, 123, 139, 165, 187, 208, 233, 235, 239, 286, 292, 305, 329, 334, 366, 408, 424, 429, 462, 489, 508, 535, 566, 619, 660, 701, 710, 732, 755, 761, 782, 796, 820, 835, 859, 890, 895, 905, 932, 947, 969, 972, 996, 1013, 1019, 1035, 1049, 1063, 1074, 1086, 1089, 1102, 1108, 1116, 1128, 1140, 1156, 1166, 1179, 1186, 1210, 1213, 1226, 1246, 1262, 1280, 1286, 1293, 1295, 1313, 1322, 1326, 1330, 1349, 1365, 1373, 1378, 1381, 1392, 1396, 1398, 1401, 1406, 1424, 1439, 1469, 1475, 1487, 1489, 1494, 1497, 1499, 1500, 1506, 1515, 1521, 1548, 1639, 2964, 2996, 3008, 3014, 3024, 3025, 3032, 3039, 3042, 3050, 3050, 3064, 3072, 3075, 3077, 3080, 3085, 3094, 3101, 3108, 3108, 3264, 3528, 3565
Zero-point energy: 1018 kJ/mol
Entropy at 298.15 K (vibrations below 60 cm^-1 counted as 60): 565.6 J/(mol K)
Rotational constants (GHz): 0.618, 0.193, 0.164

**C1CC[C@H]2CCNCC[C@@H](CNc3nnn[nH]3)[C@H]2SC1, C13H24N6S**

44
C1CC[C@H]2CCNCC[C@@H](CNc3nnn[nH]3)[C@H]2SC1 C13H24N6S
H 0.4438 2.2851 0.9749
H 1.8815 -0.4757 2.7375
C 2.2447 -0.9010 -1.2617
H 2.5844 0.0386 -1.7067
H -2.8990 -1.6371 1.4379
N -4.3039 -0.4195 -2.2713
H -0.4565 -1.0018 -0.3726
H -0.9015 0.6279 -3.5489
H 1.4528 -0.0475 -3.7145
N -3.4052 -0.0473 -1.3209
H -1.2501 -0.7229 -2.4787
C 2.5170 0.3797 0.8315
C -2.0469 0.2843 1.2360
C 2.4926 0.3555 2.3790
N -2.6099 -0.9645 0.7483
C -0.1283 1.7574 1.7392
C 0.7283 -0.7612 -3.3160
H 0.4793 2.7931 3.5234
C 0.1142 -0.1270 -0.0527
H 3.5312 0.1201 0.5210
H 1.5315 -1.5109 0.6609
H 0.1563 1.0893 3.7594
H 2.5387 2.3616 2.6966
C -3.4256 -0.9674 -0.3438
H 3.5054 0.1529 2.7283
H -0.1890 -0.3854 2.0208
C 0.6202 1.8088 3.0763
C 1.5799 -0.5780 0.0833
N -4.3243 -1.8834 -0.6421
H 2.3587 1.3988 0.4699
N 2.0484 1.5577 3.0648
H -2.7652 0.7205 -1.4644
H 0.7081 -2.3350 -1.8309
C -0.4764 -0.0134 -2.7757
H -2.4136 0.4809 2.2460
H -2.4118 1.1012 0.6135
H 2.1111 -2.3119 -2.8659
H 3.1491 -1.4662 -1.0273
N -4.8389 -1.5047 -1.8457
C -0.5146 0.3388 1.2665
S -0.1763 1.1025 -1.3728
C 1.4311 -1.6667 -2.3084
H -1.0479 2.3365 1.8641
H 0.3768 -1.3627 -4.1583

Vibrational wavenumbers, cm⁻¹: 29, 41, 69, 76, 96, 117, 143, 172, 189, 208, 211, 228, 266, 269, 276, 291, 323, 330, 350, 365, 397, 430, 474, 482, 488, 521, 540, 584, 604, 616, 674, 712, 724, 732, 740, 756, 774, 789, 828, 842, 865, 887, 909, 947, 976, 987, 1003, 1005, 1011, 1031, 1040, 1054, 1063, 1067, 1071, 1101, 1115, 1117, 1126, 1130, 1144, 1157, 1177, 1192, 1219, 1222, 1239, 1260, 1272, 1283, 1290, 1294, 1306, 1319, 1320, 1331, 1343, 1363, 1368, 1374, 1380, 1384, 1386, 1393, 1395, 1400, 1402, 1404, 1411, 1432, 1463, 1479, 1484, 1488, 1495, 1499, 1500, 1503, 1509, 1518, 1540, 1661, 2979, 3006, 3015, 3020, 3021, 3023, 3026, 3030, 3036, 3039, 3043, 3050, 3064, 3066, 3074, 3077, 3079, 3081, 3084, 3099, 3102, 3531, 3560, 3625
Zero-point energy: 1014 kJ/mol
Entropy at 298.15 K (vibrations below 60 cm^-1 counted as 60): 573.3 J/(mol K)
Rotational constants (GHz): 0.462, 0.233, 0.178

**C1CC[C@H]2CCNCC[C@@H](CNc3nnn[nH]3)[C@@H]2SC1, C13H24N6S**

44
C1CC[C@H]2CCNCC[C@@H](CNc3nnn[nH]3)[C@@H]2SC1 C13H24N6S
C -0.9513 1.6657 1.1722
H 1.1356 -2.3425 1.7126
H 3.4931 1.8569 1.5441
H 2.4494 0.5131 1.9396
H -2.3346 -1.3350 0.0886
H 1.8418 3.0579 2.2043
S 0.5133 -1.8815 -0.5244
H -0.8703 -3.4491 2.5974
N -1.2571 -1.0427 -3.1243
C -0.9484 0.2047 -3.5083
C -1.5717 -1.4817 2.0858
H -2.4308 -1.6802 2.7278
H -0.8631 -0.9195 2.7012
H -0.9056 -1.6007 -2.3558
H 3.1566 0.0342 -0.2721
H 0.0543 1.8889 -3.4357
H -0.9416 2.5378 0.5169
N -2.2709 -1.4894 -3.9129
N -1.7339 0.5440 -4.5131
H -1.4538 0.6733 -0.6561
C -2.0398 -0.6482 0.8858
C 0.2201 1.8507 2.1546
C 2.5879 0.9644 -0.1838
C -1.0511 0.3702 0.3137
H 2.0290 1.0869 -2.7056
H 0.7202 1.7903 -0.6373
H 0.3978 0.9353 2.7343
H 0.7351 -3.7907 0.7991
H -2.9444 -0.1002 1.1553
H 3.1176 1.7273 -0.7586
H 0.8299 -0.2548 1.0638
N -2.5386 -0.5323 -4.7235
C 0.3961 -2.7832 1.0400
H -1.8709 1.7402 1.7569
H 1.3399 -0.5030 -2.4978
C 0.3587 -0.1726 0.0863
C 2.5391 1.3941 1.2914
N -0.0324 1.0275 -2.9241
N 1.4756 2.3597 1.5780
C 1.1877 0.8131 -0.7592
H -0.1119 2.6016 2.8722
H -1.6693 -3.3505 1.0380
C 1.1844 0.5528 -2.2677
C -0.9717 -2.8328 1.7000

Vibrational wavenumbers, cm⁻¹: 16, 49, 63, 95, 96, 105, 134, 160, 167, 212, 240, 252, 263, 271, 288, 293, 321, 346, 364, 398, 410, 440, 451, 465, 481, 502, 552, 576, 605, 624, 683, 694, 720, 726, 758, 762, 774, 790, 828, 837, 854, 894, 908, 922, 939, 975, 986, 1008, 1009, 1038, 1041, 1046, 1066, 1076, 1093, 1095, 1099, 1112, 1139, 1151, 1156, 1164, 1176, 1180, 1213, 1231, 1244, 1252, 1266, 1279, 1290, 1299, 1300, 1318, 1324, 1335, 1341, 1350, 1372, 1375, 1379, 1384, 1386, 1390, 1400, 1406, 1412, 1416, 1424, 1440, 1462, 1480, 1485, 1486, 1487, 1497, 1501, 1502, 1506, 1514, 1546, 1662, 2972, 2974, 3023, 3024, 3028, 3029, 3033, 3033, 3040, 3045, 3066, 3068, 3072, 3075, 3077, 3079, 3081, 3084, 3091, 3093, 3100, 3496, 3583, 3626
Zero-point energy: 1015 kJ/mol
Entropy at 298.15 K (vibrations below 60 cm^-1 counted as 60): 571.6 J/(mol K)
Rotational constants (GHz): 0.427, 0.250, 0.205